## Conformers, calculated (isolated molecules, atoms numbered as in the SMILES, hydrogens last, ±0.1 kcal/mol)

### CS(=O)(=O)[C@H]1CC[C@H](OC(=O)C2CCC2)[C@H]2CCCC[C@H](N)[C@@H]2C1

conformer: shape, ΔE (kcal/mol)
- 1: C1-S2-C5-C6 177°; C7-C8-O9-C10 82°; C8-O9-C10-O11 -1°; O9-C10-C12-C13 -71°; C20-C21-N22-H51 179°; hydrogen bond N22-H···O4 2.29 Å, 0.00
- 2: C1-S2-C5-C6 53°; C7-C8-O9-C10 86°; C8-O9-C10-O11 -3°; O9-C10-C12-C13 171°; C20-C21-N22-H51 -176°, 1.37
- 3: C1-S2-C5-C6 57°; C7-C8-O9-C10 83°; C8-O9-C10-O11 0°; O9-C10-C12-C13 -140°; C20-C21-N22-H51 166°, 2.34
- 4: C1-S2-C5-C6 61°; C7-C8-O9-C10 86°; C8-O9-C10-O11 0°; O9-C10-C12-C13 -41°; C20-C21-N22-H51 -50°, 2.39
- 5: C1-S2-C5-C6 58°; C7-C8-O9-C10 84°; C8-O9-C10-O11 -1°; O9-C10-C12-C13 -5°; C20-C21-N22-H51 48°, 2.77

### CS(=O)(=O)[C@H]1CC[C@H](OC(=O)C2CCC2)[C@H]2CCCC[C@@H](N)[C@@H]2C1

- 1: C1-S2-C5-C6 176°; C7-C8-O9-C10 87°; C8-O9-C10-O11 2°; O9-C10-C12-C13 -165°; C20-C21-N22-H51 66°; hydrogen bond N22-H···O3 2.27 Å, 0.00
- 2: C1-S2-C5-C6 55°; C7-C8-O9-C10 83°; C8-O9-C10-O11 2°; O9-C10-C12-C13 -172°; C20-C21-N22-H51 -51°, 1.15
- 3: C1-S2-C5-C6 -65°; C7-C8-O9-C10 83°; C8-O9-C10-O11 0°; O9-C10-C12-C13 42°; C20-C21-N22-H51 73°, 1.98
- 4: C1-S2-C5-C6 52°; C7-C8-O9-C10 84°; C8-O9-C10-O11 0°; O9-C10-C12-C13 -141°; C20-C21-N22-H51 68°, 2.07
- 5: C1-S2-C5-C6 -68°; C7-C8-O9-C10 -64°; C8-O9-C10-O11 0°; O9-C10-C12-C13 -163°; C20-C21-N22-H51 -164°, 2.14

### CS(=O)(=O)[C@H]1CC[C@H](OC(=O)C2CCC2)[C@@H]2CCCC[C@H](N)[C@@H]2C1

- 1: C1-S2-C5-C6 67°; C7-C8-O9-C10 149°; C8-O9-C10-O11 0°; O9-C10-C12-C13 84°; C20-C21-N22-H51 170°, 0.00
- 2: C1-S2-C5-C6 -61°; C7-C8-O9-C10 150°; C8-O9-C10-O11 -1°; O9-C10-C12-C13 28°; C20-C21-N22-H51 -50°, 0.88
- 3: C1-S2-C5-C6 176°; C7-C8-O9-C10 153°; C8-O9-C10-O11 -3°; O9-C10-C12-C13 -63°; C20-C21-N22-H51 -59°, 0.99
- 4: C1-S2-C5-C6 -66°; C7-C8-O9-C10 84°; C8-O9-C10-O11 4°; O9-C10-C12-C13 -172°; C20-C21-N22-H51 166°, 2.71
- 5: C1-S2-C5-C6 45°; C7-C8-O9-C10 155°; C8-O9-C10-O11 0°; O9-C10-C12-C13 43°; C20-C21-N22-H51 180°, 3.04